# Vibrations of C#C[C@](O)(N(C)/C=N/O)[C@]1(C)[C@@H](F)[C@]1(O)[N+](=O)[O-], C9H12FN3O5, calculated (gas phase, harmonic)

Harmonic vibrations (cm^-1): 49, 67, 98, 102, 117, 132, 139, 158, 168, 189, 194, 206, 210, 226, 243, 244, 279, 287, 314, 352, 354, 374, 382, 410, 431, 443, 499, 524, 569, 590, 620, 643, 656, 663, 669, 686, 716, 761, 835, 896, 925, 966, 985, 997, 1030, 1038, 1081, 1094, 1110, 1132, 1158, 1170, 1218, 1235, 1274, 1298, 1306, 1349, 1355, 1392, 1421, 1423, 1468, 1485, 1491, 1497, 1505, 1523, 1527, 1613, 1692, 2186, 3036, 3066, 3122, 3141, 3151, 3163, 3174, 3214, 3458, 3656, 3771, 3852
Zero-point energy: 582 kJ/mol
Entropy at 298.15 K (vibrations below 60 cm^-1 counted as 60): 572.0 J/(mol K)
Rotational constants (GHz): 0.593, 0.412, 0.333